Dissociation curves, calculated (gas phase, molecules kept rigid in the shapes that they have in contact, zero with the same shapes far apart, ±0.4 kJ/mol)

CC(=S)C(N)=O and chloromethane, CCl, H···Cl:

{"distance_angstrom": 2.06, "interaction_energy_kj_per_mol": -9}
{"distance_angstrom": 2.26, "interaction_energy_kj_per_mol": -21}
{"distance_angstrom": 2.46, "interaction_energy_kj_per_mol": -24}
{"distance_angstrom": 2.66, "interaction_energy_kj_per_mol": -23}
{"distance_angstrom": 2.86, "interaction_energy_kj_per_mol": -20}
{"distance_angstrom": 3.16, "interaction_energy_kj_per_mol": -15}
{"distance_angstrom": 3.46, "interaction_energy_kj_per_mol": -11}
{"distance_angstrom": 3.96, "interaction_energy_kj_per_mol": -7}
{"distance_angstrom": 4.46, "interaction_energy_kj_per_mol": -4}
{"distance_angstrom": 5.46, "interaction_energy_kj_per_mol": -2}
{"distance_angstrom": 6.46, "interaction_energy_kj_per_mol": -1}
{"distance_angstrom": 8.46, "interaction_energy_kj_per_mol": 0}

C=COCC#N and methanol, CO, C···O:

{"distance_angstrom": 2.54, "interaction_energy_kj_per_mol": -14}
{"distance_angstrom": 2.74, "interaction_energy_kj_per_mol": -24}
{"distance_angstrom": 2.94, "interaction_energy_kj_per_mol": -26}
{"distance_angstrom": 3.14, "interaction_energy_kj_per_mol": -25}
{"distance_angstrom": 3.34, "interaction_energy_kj_per_mol": -22}
{"distance_angstrom": 3.64, "interaction_energy_kj_per_mol": -18}
{"distance_angstrom": 3.94, "interaction_energy_kj_per_mol": -13}
{"distance_angstrom": 4.44, "interaction_energy_kj_per_mol": -9}
{"distance_angstrom": 4.94, "interaction_energy_kj_per_mol": -6}
{"distance_angstrom": 5.94, "interaction_energy_kj_per_mol": -3}
{"distance_angstrom": 6.94, "interaction_energy_kj_per_mol": -1}
{"distance_angstrom": 8.94, "interaction_energy_kj_per_mol": -1}